**Bonds broken and formed (computed, gas phase, 298.15 K, bond dissociation enthalpies in kJ/mol, machine-learned potential, ±2 kJ/mol)**

CC#CCN + bromine, BrBr → hydrogen bromide, Br + NCC#CCBr; broken H-C in CC#CCN 380.2, Br-Br in bromine, BrBr 192.5; formed H-Br in hydrogen bromide, Br 364.7, C-Br in NCC#CCBr 238.2; ΔH 572.7 - 602.9 = -30.2 kJ/mol

NC(C(=O)NCS)[N+](=O)[O-] + chloromethane, CCl → nitromethane, C[N+](=O)[O-] + NC(Cl)C(=O)NCS; broken N-C in NC(C(=O)NCS)[N+](=O)[O-] 197.9, C-Cl in chloromethane, CCl 349.7; formed N-C in nitromethane, C[N+](=O)[O-] 253.2, C-Cl in NC(Cl)C(=O)NCS 299.8; ΔH 547.6 - 553.0 = -5.4 kJ/mol

CC(=O)OC1CC(CN)C(=O)O1 + hydrogen peroxide, OO → peracetic acid, CC(=O)OO + NCC1CC(O)OC1=O; broken O-C in CC(=O)OC1CC(CN)C(=O)O1 382.3, O-O in hydrogen peroxide, OO 209.5; formed O-O in peracetic acid, CC(=O)OO 191.6, C-O in NCC1CC(O)OC1=O 432.0; ΔH 591.8 - 623.6 = -31.8 kJ/mol